Geometry, calculated (isolated molecules, Å, at the energy minimum)

20
C7H10O2S
C 3.074 -1.893 0.896
C 0.030 0.994 -0.314
H 4.110 -1.646 1.075
H 0.540 -2.343 0.408
H -3.832 -0.598 0.506
O 0.793 1.654 0.367
C -0.194 -0.459 -0.086
H 2.493 0.076 0.430
H 0.322 3.154 -0.856
C -2.813 -0.269 0.692
H 2.776 -2.925 1.023
C -0.692 1.666 -1.465
O -0.308 3.005 -1.574
S -1.769 -1.133 -0.504
H -1.771 1.581 -1.316
C 0.798 -1.294 0.300
H -0.459 1.111 -2.380
C 2.187 -0.954 0.536
H -2.761 0.810 0.560
H -2.525 -0.534 1.705

Structure: C=C/C=C(/SC)C(=O)CO

22
C8H10O3S
H -3.690 0.629 -1.102
H -2.422 -0.731 0.436
C 1.369 2.459 -0.798
H 1.503 3.280 -0.104
H 0.450 2.595 -1.367
O 1.697 -2.031 -0.441
C -0.404 -1.206 0.342
H 1.149 -0.943 2.780
C 0.923 -1.134 -0.324
H -0.814 0.175 -2.064
C -1.661 0.111 -1.397
H 1.836 -2.419 2.042
O 1.278 1.045 1.154
O 1.228 0.110 -0.895
C -1.515 -0.611 -0.148
C -2.823 0.684 -1.746
C 1.283 1.175 -0.038
C 1.001 -2.003 2.597
H 0.893 -2.529 3.542
H -2.927 1.212 -2.682
S -0.551 -2.280 1.717
H 2.195 2.414 -1.504

Structure: C=C/C=C(/SC)C(=O)OC(C)=O

22
C8H10O3S
C -0.668 0.780 3.023
C -0.651 0.224 0.312
C 2.691 -0.531 -1.030
C -3.362 -1.414 -1.591
H 0.380 1.060 3.015
C 3.275 0.832 -1.242
O 1.504 1.067 0.897
S -1.469 1.258 1.476
H -2.785 -1.879 -2.379
H -0.784 -0.287 3.197
C 0.829 0.314 0.248
O 1.357 -0.605 -0.616
H 3.686 1.193 -0.303
H 4.066 0.738 -1.978
H -4.433 -1.548 -1.611
H -0.757 -1.054 -1.335
C -2.767 -0.699 -0.626
H -1.192 1.328 3.802
H -3.353 -0.232 0.154
C -1.332 -0.530 -0.582
H 2.523 1.544 -1.569
O 3.242 -1.560 -1.263

Structure: C=C/C=C(\SC)C(=O)OC(C)=O